Computed positions (Å), a relaxed molecule. Atoms in no particular order

atom x y z
H1 -0.93 -1.05 -0.47
H2 -0.22 -0.37 -4.10
C3 0.09 0.03 -2.05
C4 -0.47 -0.61 -3.08
H5 1.07 1.19 0.21
C6 0.35 0.39 0.38
C7 0.03 0.08 1.75
N8 0.60 0.74 2.69
H9 0.81 0.82 -2.24
O10 0.15 0.29 3.94
H11 -0.69 -0.70 1.98
C12 -0.21 -0.26 -0.66
H13 -1.19 -1.40 -2.91
H14 0.63 0.85 4.55

Bonds of each atom but hydrogen, with their lengths:
C3: C4 1.34, H9 1.09, C12 1.45
C4: H2 1.08, C3 1.34, H13 1.08
C6: H5 1.09, C7 1.44, C12 1.35
C7: C6 1.44, N8 1.28, H11 1.09
N8: C7 1.28, O10 1.40
O10: N8 1.40, H14 0.96
C12: H1 1.09, C3 1.45, C6 1.35

Double bonds: C3=C4, C6=C12, C7=N8

C12=C6 E: C3 and C7 on opposite sides
C7=N8 E: C6 and O10 on opposite sides

SMILES: C=C/C=C/C=N/O

Atoms in the order of the SMILES: C4, C3, C12, C6, C7, N8, O10